## Conformers (calculated, isolated molecules, atoms numbered as in the SMILES, hydrogens last, ±0.1 kcal/mol)

### CN1CCC(C(N)=O)CC1

{"conformer": "1", "shape": "C4-C5-C6-N7 123°; C5-C6-N7-H19 -3°; C1 on N2 equatorial; C6 on C5 equatorial", "energy_above_the_lowest_kcal_per_mol": 0.00}
{"conformer": "2", "shape": "C4-C5-C6-N7 -63°; C5-C6-N7-H19 1°; C1 on N2 equatorial; C6 on C5 equatorial", "energy_above_the_lowest_kcal_per_mol": 0.82}
{"conformer": "3", "shape": "C4-C5-C6-N7 -52°; C5-C6-N7-H19 -11°; C1 on N2 equatorial; C6 on C5 axial", "energy_above_the_lowest_kcal_per_mol": 1.06}
{"conformer": "4", "shape": "C4-C5-C6-N7 -42°; C5-C6-N7-H19 -14°; hydrogen bond N7-H···N2 2.03 Å", "energy_above_the_lowest_kcal_per_mol": 3.92}
{"conformer": "5", "shape": "C4-C5-C6-N7 60°; C5-C6-N7-H19 11°; C1 on N2 equatorial; C6 on C5 axial", "energy_above_the_lowest_kcal_per_mol": 4.37}

### CN1CCC(CN)CC1

{"conformer": "1", "shape": "C4-C5-C6-N7 -175°; C5-C6-N7-H20 171°; C1 on N2 equatorial; C6 on C5 equatorial", "energy_above_the_lowest_kcal_per_mol": 0.00}
{"conformer": "2", "shape": "C4-C5-C6-N7 -175°; C5-C6-N7-H20 -62°; C1 on N2 equatorial; C6 on C5 equatorial", "energy_above_the_lowest_kcal_per_mol": 0.02}
{"conformer": "3", "shape": "C4-C5-C6-N7 62°; C5-C6-N7-H20 -60°; C1 on N2 equatorial; C6 on C5 equatorial", "energy_above_the_lowest_kcal_per_mol": 0.57}
{"conformer": "4", "shape": "C4-C5-C6-N7 62°; C5-C6-N7-H20 -61°; C1 on N2 axial; C6 on C5 equatorial", "energy_above_the_lowest_kcal_per_mol": 3.31}
{"conformer": "5", "shape": "C4-C5-C6-N7 61°; C5-C6-N7-H20 68°; C1 on N2 axial; C6 on C5 equatorial", "energy_above_the_lowest_kcal_per_mol": 3.37}

### CN1CCC(CO)CC1

{"conformer": "1", "shape": "C4-C5-C6-O7 62°; C5-C6-O7-H20 -178°; C1 on N2 equatorial; C6 on C5 equatorial", "energy_above_the_lowest_kcal_per_mol": 0.00}
{"conformer": "2", "shape": "C4-C5-C6-O7 177°; C5-C6-O7-H20 -63°; C1 on N2 equatorial; C6 on C5 equatorial", "energy_above_the_lowest_kcal_per_mol": 0.14}
{"conformer": "3", "shape": "C4-C5-C6-O7 -60°; C5-C6-O7-H20 -66°; C1 on N2 equatorial; C6 on C5 equatorial", "energy_above_the_lowest_kcal_per_mol": 0.57}
{"conformer": "4", "shape": "C4-C5-C6-O7 61°; C5-C6-O7-H20 -180°; C1 on N2 axial; C6 on C5 equatorial", "energy_above_the_lowest_kcal_per_mol": 3.38}
{"conformer": "5", "shape": "C4-C5-C6-O7 -61°; C5-C6-O7-H20 -71°; C1 on N2 axial; C6 on C5 equatorial", "energy_above_the_lowest_kcal_per_mol": 3.71}

### CN1CCC(Cc2ccccc2)CC1

{"conformer": "1", "shape": "C4-C5-C6-C7 -63°; C5-C6-C7-C8 103°; C1 on N2 equatorial; C6 on C5 equatorial", "energy_above_the_lowest_kcal_per_mol": 0.00}
{"conformer": "2", "shape": "C4-C5-C6-C7 64°; C5-C6-C7-C8 1°; C1 on N2 equatorial; C6 on C5 equatorial", "energy_above_the_lowest_kcal_per_mol": 5.20}
{"conformer": "3", "shape": "C4-C5-C6-C7 -175°; C5-C6-C7-C8 74°", "energy_above_the_lowest_kcal_per_mol": 6.45}
{"conformer": "4", "shape": "C4-C5-C6-C7 59°; C5-C6-C7-C8 70°", "energy_above_the_lowest_kcal_per_mol": 7.12}
{"conformer": "5", "shape": "C4-C5-C6-C7 64°; C5-C6-C7-C8 86°", "energy_above_the_lowest_kcal_per_mol": 7.31}